Heats of reaction, calculated (isolated molecules, 298.15 K, ±0.4 to 1 kcal/mol):

| reaction | type | reaction enthalpy (kcal/mol) | ΔG (kcal/mol) | log10 K |
| --- | --- | --- | --- | --- |
| CN(C)COC(=O)NCCc1ccccc1 + ClCl ⇌ CN(C)COC(=O)NCCc1ccc(Cl)cc1 + Cl | chlorination of the aromatic ring | -29.7 | -29.0 | 21.3 |
| CN(C)COC(=O)NCCc1ccccc1 + O[N+](=O)[O-] ⇌ CN(C)COC(=O)NCCc1cccc([N+](=O)[O-])c1 + O | nitration of the aromatic ring with nitric acid | -31.0 | -28.9 | 21.2 |
| CN(C)COC(=O)NCCc1ccccc1 + C ⇌ CCc1ccccc1 + CNC(=O)OCN(C)C | exchange of groups with methane | 6.2 | 1.7 | -1.3 |
| CN(C)COC(=O)NCCc1ccccc1 + ClCl ⇌ CN(CCl)COC(=O)NCCc1ccccc1 + Cl | chlorination of a saturated carbon | -32.2 | -31.5 | 23.1 |
| CN(C)COC(=O)NCCc1ccccc1 + O ⇌ CN(C)CO + O=C(O)NCCc1ccccc1 | hydrolysis of the C(=O)-O bond | 4.3 | 2.0 | -1.5 |
| CN(C)COC(=O)NCCc1ccccc1 + O[N+](=O)[O-] ⇌ CN(C)COC(=O)NCCc1ccccc1[N+](=O)[O-] + O | nitration of the aromatic ring with nitric acid | -28.3 | -26.3 | 19.3 |
| CN(C)COC(=O)NCCc1ccccc1 + ClCl ⇌ CN(C)COC(=O)NCCc1ccccc1Cl + Cl | chlorination of the aromatic ring | -30.5 | -29.1 | 21.3 |
| CN(C)COC(=O)NCCc1ccccc1 + O ⇌ CN(C)COC(=O)O + NCCc1ccccc1 | hydrolysis of the C(=O)-N bond | 9.6 | 7.1 | -5.2 |
| CC(=O)NCOC(=O)NCN + ClCl ⇌ NCNC(=O)OCNC(=O)CCl + Cl | chlorination of a saturated carbon | -24.9 | -23.7 | 17.4 |
| CC(=O)NCOC(=O)NCN + O ⇌ CC(=O)NCOC(=O)O + NCN | hydrolysis of the C(=O)-N bond | 12.5 | 11.2 | -8.2 |
| CC(=O)NCOC(=O)NCN + C ⇌ CC + NCNC(=O)OCNC=O | exchange of groups with methane | 9.2 | 8.9 | -6.5 |
| CC(=O)NCOC(=O)NCN + ClCl ⇌ CC(=O)NCOC(=O)NC(N)Cl + Cl | chlorination of a saturated carbon | -30.9 | -30.2 | 22.1 |
| CC(=O)NCOC(=O)NCN + O ⇌ CC(=O)O + NCNC(=O)OCN | hydrolysis of the C(=O)-N bond | 5.0 | 3.3 | -2.4 |
| CC(=O)NCOC(=O)NCN + O ⇌ CC(=O)NCO + NCNC(=O)O | hydrolysis of the C(=O)-O bond | 2.8 | 1.2 | -0.9 |
| OCc1ccnc(O)c1 + O[N+](=O)[O-] ⇌ O=[N+]([O-])c1c(CO)ccnc1O + O | nitration of the aromatic ring with nitric acid | -25.2 | -22.8 | 16.7 |
| OCc1ccnc(O)c1 + ClCl ⇌ Oc1cc(C(O)Cl)ccn1 + Cl | chlorination of a saturated carbon | -32.1 | -31.2 | 22.9 |
| OCc1ccnc(O)c1 + C ⇌ CO + Cc1ccnc(O)c1 | exchange of groups with methane | 4.0 | 1.6 | -1.2 |
| OCc1ccnc(O)c1 + ClCl ⇌ OCc1cc(O)ncc1Cl + Cl | chlorination of the aromatic ring | -28.5 | -27.9 | 20.4 |
| OCc1ccnc(O)c1 + ClCl ⇌ OCc1cc(O)nc(Cl)c1 + Cl | chlorination of the aromatic ring | -30.4 | -29.9 | 21.9 |
| OCc1ccnc(O)c1 ⇌ O=Cc1ccnc(O)c1 + [H][H] | loss of hydrogen from the alcohol | 16.0 | 7.6 | -5.6 |
| OCc1ccnc(O)c1 + O[N+](=O)[O-] ⇌ O=[N+]([O-])c1cc(CO)cc(O)n1 + O | nitration of the aromatic ring with nitric acid | -28.2 | -26.9 | 19.7 |
| Nc1ccc(C=CC(=O)CS)cc1 + ClCl ⇌ Nc1ccc(C=CC(=O)CS)cc1Cl + Cl | chlorination of the aromatic ring | -30.2 | -29.4 | 21.6 |
| Nc1ccc(C=CC(=O)CS)cc1 + BrBr ⇌ Nc1ccc(C(Br)C(Br)C(=O)CS)cc1 | addition of bromine to the C=C bond | -21.9 | -9.9 | 7.2 |
| Nc1ccc(C=CC(=O)CS)cc1 + O ⇌ Nc1ccc(C(O)CC(=O)CS)cc1 | addition of water to the C=C bond | -6.6 | 5.8 | -4.3 |
| Nc1ccc(C=CC(=O)CS)cc1 + C ⇌ C=CC(=O)CS + Cc1ccc(N)cc1 | exchange of groups with methane | 10.2 | 7.0 | -5.1 |
| Nc1ccc(C=CC(=O)CS)cc1 + NO ⇌ Nc1ccc(C=CC(CS)=NO)cc1 + O | oxime formation | -11.1 | -9.3 | 6.8 |
| Nc1ccc(C=CC(=O)CS)cc1 + C#N ⇌ N#CC(O)(C=Cc1ccc(N)cc1)CS | addition of hydrogen cyanide to the carbonyl group | -9.6 | 2.1 | -1.5 |
| Nc1ccc(C=CC(=O)CS)cc1 + CO ⇌ COC(O)(C=Cc1ccc(N)cc1)CS | addition of methanol to the carbonyl group | -9.3 | 4.3 | -3.1 |
| Nc1ccc(C=CC(=O)CS)cc1 + O ⇌ Nc1ccc(CC(O)C(=O)CS)cc1 | addition of water to the C=C bond | -6.3 | 5.5 | -4.1 |
| CS(=O)(=O)CN=CCN + ClCl ⇌ CS(=O)(=O)CN=CC(N)Cl + Cl | chlorination of a saturated carbon | -33.2 | -32.1 | 23.5 |
| CS(=O)(=O)CN=CCN + ClCl ⇌ NCC=NCS(=O)(=O)CCl + Cl | chlorination of a saturated carbon | -23.0 | -22.1 | 16.2 |
| CS(=O)(=O)CN=CCN + C ⇌ CC=NCS(C)(=O)=O + CN | exchange of groups with methane | 4.0 | 2.1 | -1.6 |
| CS(=O)(=O)CN=CCN + C ⇌ C=NCS(C)(=O)=O + CCN | exchange of groups with methane | 9.1 | 7.3 | -5.3 |
| CS(=O)(=O)CN=CCN + [H][H] ⇌ CS(=O)(=O)CNCCN | hydrogenation of the C=N bond | -22.4 | -13.0 | 9.6 |
| Cc1cc(F)no1 + ClCl ⇌ Fc1cc(CCl)on1 + Cl | chlorination of a saturated carbon | -22.7 | -22.2 | 16.3 |
| Cc1cc(F)no1 + ClCl ⇌ Cc1onc(F)c1Cl + Cl | chlorination of the aromatic ring | -23.6 | -23.4 | 17.1 |
| Cc1cc(F)no1 + O[N+](=O)[O-] ⇌ Cc1onc(F)c1[N+](=O)[O-] + O | nitration of the aromatic ring with nitric acid | -21.5 | -20.3 | 14.9 |
| CPO + ClCl ⇌ OPCCl + Cl | chlorination of a saturated carbon | -27.5 | -26.6 | 19.5 |